Bonds broken and formed, calculated (gas phase, 298.15 K, bond dissociation enthalpies in kcal/mol, ±0.5 kcal/mol)

CC=CC=CN + BrBr -> NC=CC=CBr + CBr; broken C-C in CC=CC=CN 101.8, Br-Br in BrBr 46.0; formed C-Br in NC=CC=CBr 82.4, C-Br in CBr 70.2; ΔH 147.8 - 152.6 = -4.8 kcal/mol

CCCCC(C)CO + F -> CF + CCCCCCO; broken C-C in CCCCC(C)CO 89.3, F-H in F 136.3; formed C-F in CF 110.3, C-H in CCCCCCO 100.1; ΔH 225.6 - 210.4 = 15.2 kcal/mol

CC(Cl)CC#N + [H][H] -> CCCC#N + Cl; broken C-Cl in CC(Cl)CC#N 84.8, H-H in [H][H] 104.1; formed C-H in CCCC#N 100.2, Cl-H in Cl 103.0; ΔH 188.9 - 203.2 = -14.3 kcal/mol

N#CN1CCOCC1 + [H][H] -> C1COCCN1 + C#N; broken N-C in N#CN1CCOCC1 109.6, H-H in [H][H] 104.1; formed N-H in C1COCCN1 93.9, C-H in C#N 126.3; ΔH 213.7 - 220.2 = -6.5 kcal/mol